Acidities (computed, gas phase, 298.15 K, from a machine-learned potential, ±2 kJ/mol):

CS(=O)(=O)c1cnoc1

ion formed: atom | deprotonation enthalpy (kJ/mol)
[CH2-]S(=O)(=O)c1cnoc1: C | 1489.7

CS(=O)(=O)c1cnsc1

[CH2-]S(=O)(=O)c1cnsc1: C | 1494.3

CS(=O)(=O)c1cnsn1

[CH2-]S(=O)(=O)c1cnsn1: C | 1483.4

CS(=O)(=O)c1csnn1

[CH2-]S(=O)(=O)c1csnn1: C | 1479.8